**Conformers (calculated, gas phase, atoms numbered as in the SMILES, hydrogens last, from a machine-learned potential, ±0.1 kcal/mol)**

C1C[C@H]2CC[C@H]3CC[C@@H]3[C@@H]2NCS1

conformer	shape	ΔE (kcal/mol)
1	differs in other angles	0.00
2	differs in other angles	1.83
3	differs in other angles	3.67
4	differs in other angles	4.19

C1C[C@H]2CC[C@@H]3CCCC23C1

conformer	shape	ΔE (kcal/mol)
1	differs in other angles	0.00
2	differs in other angles	1.68

C1C[C@H]2CC[C@@H]3CCC[C@@H]3[C@H]2C1

conformer	shape	ΔE (kcal/mol)
1	C2 on C3 equatorial; C7 on C6 equatorial; C9 on C10 axial; C12 on C11 axial	0.00
2	C2 on C3 axial; C7 on C6 axial; C9 on C10 equatorial; C12 on C11 equatorial	1.04
3	differs in other angles	1.39
4	differs in other angles	2.00